# Conformers, calculated (gas phase, atoms numbered as in the SMILES, hydrogens last, machine-learned potential, ±0.004 eV)

## COCS(=O)(=O)NCS(C)(=O)=O

conformer,shape,relative energy (eV)
1,C1-O2-C3-S4 89°; O2-C3-S4-O5 173°; C3-S4-N7-C8 114°; S4-N7-C8-S9 100°; N7-C8-S9-C10 -68°,0.000
2,C1-O2-C3-S4 -89°; O2-C3-S4-O5 -171°; C3-S4-N7-C8 -76°; S4-N7-C8-S9 -130°; N7-C8-S9-C10 63°,0.005
3,C1-O2-C3-S4 89°; O2-C3-S4-O5 -57°; C3-S4-N7-C8 73°; S4-N7-C8-S9 138°; N7-C8-S9-C10 -63°,0.005
4,C1-O2-C3-S4 -91°; O2-C3-S4-O5 55°; C3-S4-N7-C8 100°; S4-N7-C8-S9 -149°; N7-C8-S9-C10 68°,0.028
5,C1-O2-C3-S4 77°; O2-C3-S4-O5 169°; C3-S4-N7-C8 -107°; S4-N7-C8-S9 -100°; N7-C8-S9-C10 70°,0.101

## COCS(=O)(=O)NCSC

conformer,shape,relative energy (eV)
1,C1-O2-C3-S4 -88°; O2-C3-S4-O5 58°; C3-S4-N7-C8 78°; S4-N7-C8-S9 137°; N7-C8-S9-C10 -67°,0.000
2,C1-O2-C3-S4 89°; O2-C3-S4-O5 170°; C3-S4-N7-C8 67°; S4-N7-C8-S9 157°; N7-C8-S9-C10 -66°,0.002
3,C1-O2-C3-S4 90°; O2-C3-S4-O5 -56°; C3-S4-N7-C8 -97°; S4-N7-C8-S9 159°; N7-C8-S9-C10 -66°,0.033
4,C1-O2-C3-S4 -89°; O2-C3-S4-O5 56°; C3-S4-N7-C8 97°; S4-N7-C8-S9 -165°; N7-C8-S9-C10 67°,0.035

## COCS(=O)(=O)NCc1ccccc1

conformer,shape,relative energy (eV)
1,C1-O2-C3-S4 -89°; O2-C3-S4-O5 57°; C3-S4-N7-C8 -79°; S4-N7-C8-C9 66°; N7-C8-C9-C10 -111°,0.000
2,C1-O2-C3-S4 88°; O2-C3-S4-O5 -58°; C3-S4-N7-C8 64°; S4-N7-C8-C9 158°; N7-C8-C9-C10 -56°,0.023
3,C1-O2-C3-S4 -88°; O2-C3-S4-O5 56°; C3-S4-N7-C8 73°; S4-N7-C8-C9 149°; N7-C8-C9-C10 -55°,0.040
4,C1-O2-C3-S4 89°; O2-C3-S4-O5 -56°; C3-S4-N7-C8 -98°; S4-N7-C8-C9 145°; N7-C8-C9-C10 122°,0.041
5,C1-O2-C3-S4 77°; O2-C3-S4-O5 58°; C3-S4-N7-C8 -98°; S4-N7-C8-C9 74°; N7-C8-C9-C10 -109°,0.094

## CS(=O)(=O)CNS(=O)(=O)CC#N

conformer,shape,relative energy (eV)
1,C1-S2-C5-N6 59°; S2-C5-N6-S7 94°; C5-N6-S7-O8 24°; N6-S7-C10-C11 -47°,0.000
2,C1-S2-C5-N6 -75°; S2-C5-N6-S7 105°; C5-N6-S7-O8 -148°; N6-S7-C10-C11 -54°,0.026
3,C1-S2-C5-N6 72°; S2-C5-N6-S7 -166°; C5-N6-S7-O8 -144°; N6-S7-C10-C11 -53°,0.056
4,C1-S2-C5-N6 -68°; S2-C5-N6-S7 100°; C5-N6-S7-O8 -136°; N6-S7-C10-C11 57°,0.077
5,C1-S2-C5-N6 -175°; S2-C5-N6-S7 -104°; C5-N6-S7-O8 -25°; N6-S7-C10-C11 -179°,0.138